Electron affinities of radicals (calculated, gas phase, 298.15 K, ±1.8 kJ/mol):

radical	anion	electron affinity (kJ/mol)
Nc1nc([O])co1	Nc1nc([O-])co1	167
[NH]c1ncco1	[NH-]c1ncco1	181
[NH]c1nc(O)co1	[NH-]c1nc(O)co1	185
Nc1nc(C[O])co1	Nc1nc(C[O-])co1	197
[NH]c1nc(CO)co1	[NH-]c1nc(CO)co1	215
[NH]c1nc(Cl)co1	[NH-]c1nc(Cl)co1	221
[NH]c1nc([N+](=O)[O-])co1	[NH-]c1nc([N+](=O)[O-])co1	277